## Proton affinities of O=C1CCCCN1Cc1ccccc1 (computed, isolated molecules, 298.15 K, machine-learned potential, ±0.6 kcal/mol)

ion formed	atom	proton affinity (kcal/mol)
[OH+]=C1CCCCN1Cc1ccccc1	O	223.6